**Reaction enthalpies from bond strengths, calculated (isolated molecules, 298.15 K, bond dissociation enthalpies in kJ/mol, ±2 kJ/mol)**

CNc1cccnc1CO + N (ammonia) → CNN + OCc1ccccn1 (2-hydroxymethylpyridine); broken N-C in CNc1cccnc1CO 425.9, N-H in N (ammonia) 448.6; formed N-N in CNN 268.9, C-H in OCc1ccccn1 (2-hydroxymethylpyridine) 473.8; ΔH 874.5 - 742.7 = 131.8 kJ/mol